**Calculated electron affinities of radicals (gas phase, 298.15 K, machine-learned potential, ±2 kJ/mol)**

| radical | anion | electron affinity (kJ/mol) |
| --- | --- | --- |
| [O]C(=O)C1CC(CO)OC1=O | O=C([O-])C1CC(CO)OC1=O | 394.1 |
| O=C(O)[C]1CC(CO)OC1=O | O=C(O)[C-]1CC(CO)OC1=O | 312.2 |
| [O]CC1CC(C(=O)O)C(=O)O1 | O=C(O)C1CC(C[O-])OC1=O | 292.4 |
| COc1ccccc1C(N)Oc1nsc([N]O)n1 | COc1ccccc1C(N)Oc1nsc([N-]O)n1 | 252.0 |
| COc1ccccc1C(N)Oc1nsc(N[O])n1 | COc1ccccc1C(N)Oc1nsc(N[O-])n1 | 207.1 |
| COC([CH]C(=O)O)(CF)OC | COC([CH-]C(=O)O)(CF)OC | 217.5 |
| COC(CF)(CC([O])=O)OC | COC(CF)(CC(=O)[O-])OC | 361.1 |
| Cc1cccc(C(=O)[N]Cc2ccccc2)c1 | Cc1cccc(C(=O)[N-]Cc2ccccc2)c1 | 294.2 |
| [C]#CC1CCN(S(C)(=O)=O)C(=O)C1 | [C-]#CC1CCN(S(C)(=O)=O)C(=O)C1 | 354.3 |
| C#CC1CCN(S([CH2])(=O)=O)C(=O)C1 | C#CC1CCN(S([CH2-])(=O)=O)C(=O)C1 | 242.4 |
| C#CC1[CH]C(=O)N(S(C)(=O)=O)CC1 | C#CC1[CH-]C(=O)N(S(C)(=O)=O)CC1 | 231.8 |